Calculated reaction enthalpies from bond strengths (gas phase, 298.15 K, bond dissociation enthalpies in kcal/mol, from a machine-learned potential, ±0.6 kcal/mol):

Sc1cccc(OCCl)c1 + hydrogen chloride (Cl) -> Sc1cccc(OC(Cl)Cl)c1 + hydrogen ([H][H]); broken C-H in Sc1cccc(OCCl)c1 96.8, Cl-H in hydrogen chloride (Cl) 103.0; formed C-Cl in Sc1cccc(OC(Cl)Cl)c1 77.3, H-H in hydrogen ([H][H]) 104.1; ΔH 199.8 - 181.4 = 18.4 kcal/mol

Sc1cccc(OCc2ccccc2)c1 + ammonia (N) -> aniline (Nc1ccccc1) + COc1cccc(S)c1; broken C-C in Sc1cccc(OCc2ccccc2)c1 100.5, N-H in ammonia (N) 107.2; formed C-N in aniline (Nc1ccccc1) 103.9, C-H in COc1cccc(S)c1 97.8; ΔH 207.7 - 201.7 = 6.0 kcal/mol

c1cc(OCC2CC2)cc(C2CC2)c1 + water (O) -> Oc1cccc(OCC2CC2)c1 + cyclopropane (C1CC1); broken C-C in c1cc(OCC2CC2)cc(C2CC2)c1 112.3, O-H in water (O) 118.6; formed C-O in Oc1cccc(OCC2CC2)c1 111.5, C-H in cyclopropane (C1CC1) 108.7; ΔH 230.9 - 220.2 = 10.7 kcal/mol

c1ccc(Cc2cccc(OCC3CC3)c2)cc1 + chlorine (ClCl) -> chloromethylbenzene (ClCc1ccccc1) + Clc1cccc(OCC2CC2)c1; broken C-C in c1ccc(Cc2cccc(OCC3CC3)c2)cc1 90.8, Cl-Cl in chlorine (ClCl) 57.8; formed C-Cl in chloromethylbenzene (ClCc1ccccc1) 71.6, C-Cl in Clc1cccc(OCC2CC2)c1 96.9; ΔH 148.6 - 168.5 = -19.9 kcal/mol

C#CCc1cccc(OP(=O)(O)O)c1 + ammonia (N) -> NCc1cccc(OP(=O)(O)O)c1 + acetylene (C#C); broken C-C in C#CCc1cccc(OP(=O)(O)O)c1 112.1, N-H in ammonia (N) 107.2; formed C-N in NCc1cccc(OP(=O)(O)O)c1 73.3, C-H in acetylene (C#C) 133.2; ΔH 219.3 - 206.5 = 12.8 kcal/mol